Computed heats of reaction (gas phase, 298.15 K, ±0.02 to 0.05 eV):

reaction: ΔH (eV)
- O=[N+]([O-])c1ccc(N2C=CCC2)cc1 + O[N+](=O)[O-] ⇌ O=[N+]([O-])c1ccc(N2C=CCC2)cc1[N+](=O)[O-] + O: -0.849
- CC(C)CC(=O)N=[N+]=[N-] + ClCl ⇌ CC(CCl)CC(=O)N=[N+]=[N-] + Cl: -1.262
- C#CCCCNC(C)=O + C ⇌ C#CCCC + CNC(C)=O: 0.240
- N#Cc1ccc2nc(C3CC3)[nH]c2c1 + O[N+](=O)[O-] ⇌ N#Cc1cc([N+](=O)[O-])c2nc(C3CC3)[nH]c2c1 + O: -1.047
- FC(F)C1(NOC(F)(F)F)CCOC1N=Cc1cnsn1 + ClCl ⇌ FC(F)C1(NOC(F)(F)F)CC(Cl)OC1N=Cc1cnsn1 + Cl: -1.235
- CCc1cccc(C(=O)O)c1 + O[N+](=O)[O-] ⇌ CCc1cc(C(=O)O)cc([N+](=O)[O-])c1 + O: -1.288
- O=CC(=O)Cc1ccccc1 + [H][H] ⇌ O=CC(O)Cc1ccccc1: -0.873
- C=CCC(Br)N=O + Br ⇌ O=NC(Br)CCCBr: -0.732